# Computed tautomers (isolated molecules, 298.15 K, ±0.6 kcal/mol)

| tautomer A | tautomer B | ΔH (A to B) (kcal/mol) | ΔG (A to B) (kcal/mol) | B at equilibrium (%) |
| --- | --- | --- | --- | --- |
| CC(O)=CC(O)c1ccc(F)cc1 | CC(=O)CC(O)c1ccc(F)cc1 | -10.4 | -11.0 | >99 |
| C=C(O)CC(O)c1ccc(F)cc1 | CC(=O)CC(O)c1ccc(F)cc1 | -12.3 | -13.5 | >99 |